Isomers, computed (isolated molecules, 298.15 K)

C11H14OS (±0.2 kcal/mol)

isomer	relative enthalpy (kcal/mol)
CC(=O)[C@H]1CC[C@H](c2cccs2)C1	0.0
CC(=O)[C@H]1CC[C@@H](c2cccs2)C1	0.1

C10H12F2N2O2 (±0.3 kcal/mol)

isomer	relative enthalpy (kcal/mol)
CCOCc1ccc(C(F)F)c(/C=N/O)n1	0.0
CCOCc1ccc(C(F)F)c(/C=N\O)n1	1.8

C10H18O2 (±0.5 kcal/mol)

isomer	relative enthalpy (kcal/mol)
C=C[C@H](O)CC(=O)CC(C)(C)C	0.0
C1CC[C@H]2OCCC[C@@H]2COC1	6.8

C11H15N9O3S (±0.3 kcal/mol)

isomer	relative enthalpy (kcal/mol)
Cn1cc(S(=O)(=O)[C@H]2C[C@H](N)Cc3nnnc(C(N)=O)c3N2)nn1	0.0
Cn1cc(S(=O)(=O)[C@H]2C[C@@H](N)Cc3nnnc(C(N)=O)c3N2)nn1	2.1

C5H5ClFNO2 (±0.2 kcal/mol)

isomer	relative enthalpy (kcal/mol)
O=C1NC(=O)[C@H](CCl)[C@H]1F	0.0
O=C1NC(=O)[C@@H](CCl)[C@H]1F	1.5

C13H19BN2O5 (±0.9 kcal/mol)

isomer	relative enthalpy (kcal/mol)
CNc1cc(C(=O)O)cc(B(O)O)c1C(=O)NC(C)(C)C	0.0
CNc1cnc(C(=O)[C@]2(B(O)O)CC[C@@]2(O)OC)cc1C	47.9